**Conformers (computed, isolated molecules, atoms numbered as in the SMILES, hydrogens last, from a machine-learned potential, ±0.1 kcal/mol)**

**C[C@H](O)[C@]12CCCC[C@H]1[C@H](CC(=O)c1cccnc1)CCC2**

conformer: shape | relative energy (kcal/mol)
1: C1-C2-O3-H27 -53°; C1-C2-C4-C5 -48°; C9-C10-C11-C12 86°; C10-C11-C12-O13 33°; C11-C12-C14-C15 171° | 0.00
2: C1-C2-O3-H27 173°; C1-C2-C4-C5 -49°; C9-C10-C11-C12 -57°; C10-C11-C12-O13 -1°; C11-C12-C14-C15 -1° | 0.75
3: C1-C2-O3-H27 59°; C1-C2-C4-C5 -49°; C9-C10-C11-C12 -57°; C10-C11-C12-O13 -3°; C11-C12-C14-C15 3° | 1.02
4: C1-C2-O3-H27 49°; C1-C2-C4-C5 -174°; C9-C10-C11-C12 -174°; C10-C11-C12-O13 109°; C11-C12-C14-C15 -18° | 1.82
5: C1-C2-O3-H27 48°; C1-C2-C4-C5 -175°; C9-C10-C11-C12 174°; C10-C11-C12-O13 -15°; C11-C12-C14-C15 -177° | 1.94

**C[C@H](O)[C@]12CCCC[C@H]1[C@@H](CC(=O)c1cccnc1)CCC2**

1: C1-C2-O3-H27 58°; C1-C2-C4-C5 69°; C9-C10-C11-C12 -159°; C10-C11-C12-O13 5°; C11-C12-C14-C15 -179°; C2 on C4 equatorial; C22 on C4 axial; C10 on C9 equatorial; C2 on C4 axial; C5 on C4 equatorial; C8 on C9 axial; C11 on C10 equatorial | 0.00
2: C1-C2-O3-H27 46°; C1-C2-C4-C5 -60°; C9-C10-C11-C12 -163°; C10-C11-C12-O13 -103°; C11-C12-C14-C15 2°; C2 on C4 equatorial; C22 on C4 axial; C10 on C9 equatorial; C2 on C4 axial; C5 on C4 equatorial; C8 on C9 axial; C11 on C10 equatorial | 3.23
3: C1-C2-O3-H27 64°; C1-C2-C4-C5 -64°; C9-C10-C11-C12 -51°; C10-C11-C12-O13 113°; C11-C12-C14-C15 -22° | 5.62
4: C1-C2-O3-H27 161°; C1-C2-C4-C5 -59°; C9-C10-C11-C12 -179°; C10-C11-C12-O13 -106°; C11-C12-C14-C15 -170°; C2 on C4 axial; C22 on C4 equatorial; C10 on C9 axial; C2 on C4 equatorial; C5 on C4 axial; C8 on C9 equatorial; C11 on C10 axial | 5.73
5: C1-C2-O3-H27 49°; C1-C2-C4-C5 -58°; C9-C10-C11-C12 -178°; C10-C11-C12-O13 -107°; C11-C12-C14-C15 12°; C2 on C4 axial; C22 on C4 equatorial; C10 on C9 axial; C2 on C4 equatorial; C5 on C4 axial; C8 on C9 equatorial; C11 on C10 axial | 5.86

**O=C(OCc1ccccc1)[C@H](O)Br**

1: O1-C2-O3-C4 8°; C2-O3-C4-C5 82°; O3-C4-C5-C6 78°; O1-C2-C11-O12 21°; C2-C11-O12-H22 -28°; hydrogen bond O12-H···O1 2.14 Å | 0.00
2: O1-C2-O3-C4 1°; C2-O3-C4-C5 -84°; O3-C4-C5-C6 103°; O1-C2-C11-O12 22°; C2-C11-O12-H22 -28°; hydrogen bond O12-H···O1 2.15 Å | 0.27
3: O1-C2-O3-C4 5°; C2-O3-C4-C5 175°; O3-C4-C5-C6 -52°; O1-C2-C11-O12 20°; C2-C11-O12-H22 -27°; hydrogen bond O12-H···O1 2.14 Å | 0.66
4: O1-C2-O3-C4 4°; C2-O3-C4-C5 -178°; O3-C4-C5-C6 -75°; O1-C2-C11-O12 21°; C2-C11-O12-H22 -28°; hydrogen bond O12-H···O1 2.15 Å | 0.69
5: O1-C2-O3-C4 -2°; C2-O3-C4-C5 179°; O3-C4-C5-C6 -86°; O1-C2-C11-O12 -146°; C2-C11-O12-H22 -42° | 2.55

**Oc1cc(F)n[nH]1**

conformer: shape; relative energy (kcal/mol)
1: H8-O1-C2-C3 1°; 0.00
2: H8-O1-C2-C3 -176°; 2.64

**CO[C@](O)(n1cnnn1)[C@]1(CC(=O)n2ccnn2)CCCN1**

conformer: shape | relative energy (kcal/mol)
1: C1-O2-C3-O4 46°; O2-C3-O4-H26 -128°; O2-C3-N5-C6 -45°; O2-C3-C10-C11 -63°; C3-C10-C11-C12 70°; hydrogen bond O4-H···N9 2.00 Å; hydrogen bond N22-H···O13 2.14 Å | 0.00
2: C1-O2-C3-O4 47°; O2-C3-O4-H26 -118°; O2-C3-N5-C6 -51°; O2-C3-C10-C11 -64°; C3-C10-C11-C12 73°; hydrogen bond O4-H···N9 1.96 Å; hydrogen bond N22-H···O13 2.23 Å | 1.10
3: C1-O2-C3-O4 51°; O2-C3-O4-H26 -134°; O2-C3-N5-C6 -43°; O2-C3-C10-C11 -64°; C3-C10-C11-C12 170°; hydrogen bond O4-H···N9 2.02 Å | 1.60
4: C1-O2-C3-O4 45°; O2-C3-O4-H26 -120°; O2-C3-N5-C6 -51°; O2-C3-C10-C11 -69°; C3-C10-C11-C12 46°; hydrogen bond O4-H···N9 1.96 Å; hydrogen bond N22-H···N18 2.22 Å | 2.37
5: C1-O2-C3-O4 -27°; O2-C3-O4-H26 156°; O2-C3-N5-C6 30°; O2-C3-C10-C11 63°; C3-C10-C11-C12 -62°; hydrogen bond O4-H···N22 2.04 Å; hydrogen bond N22-H···N9 2.22 Å | 4.28

**CO[C@](O)(n1cnnn1)[C@@]1(CC(=O)n2ccnn2)CCCN1**

1: C1-O2-C3-O4 59°; O2-C3-O4-H26 90°; O2-C3-N5-C6 122°; O2-C3-C10-C11 35°; C3-C10-C11-C12 -72°; hydrogen bond O4-H···N22 1.85 Å; hydrogen bond N22-H···O13 2.03 Å | 0.00
2: C1-O2-C3-O4 45°; O2-C3-O4-H26 -180°; O2-C3-N5-C6 -30°; O2-C3-C10-C11 -52°; C3-C10-C11-C12 180°; hydrogen bond N22-H···N18 2.16 Å | 3.61
3: C1-O2-C3-O4 50°; O2-C3-O4-H26 -125°; O2-C3-N5-C6 -44°; O2-C3-C10-C11 -175°; C3-C10-C11-C12 178°; hydrogen bond O4-H···N9 1.99 Å; hydrogen bond N22-H···N18 2.16 Å | 4.46
4: C1-O2-C3-O4 43°; O2-C3-O4-H26 169°; O2-C3-N5-C6 -27°; O2-C3-C10-C11 -50°; C3-C10-C11-C12 -173°; hydrogen bond O4-H···N22 2.08 Å | 4.73
5: C1-O2-C3-O4 53°; O2-C3-O4-H26 -97°; O2-C3-N5-C6 -75°; O2-C3-C10-C11 175°; C3-C10-C11-C12 -167°; hydrogen bond O4-H···N9 1.99 Å; hydrogen bond N22-H···O2 2.17 Å | 6.85